Isomers (calculated, isolated molecules, 298.15 K, from a machine-learned potential, ±1 kJ/mol):

C13H15NO

| isomer | relative enthalpy (kJ/mol) |
| --- | --- |
| C=CC/C=N\C(=O)Cc1ccc(C)cc1 | 2.9 |
| C=CC/C=N/C(=O)Cc1ccc(C)cc1 | 0.0 |

C12H22BrNS

| isomer | relative enthalpy (kJ/mol) |
| --- | --- |
| Br[C@@H]1CSCC[C@@H]1CNC1CCCCC1 | 5.0 |
| Br[C@@H]1CSCC[C@H]1CNC1CCCCC1 | 0.0 |